Calculated tautomeric equilibria (gas phase, 298.15 K, ±0.4 to 0.8 kcal/mol)

tautomer A: tautomer B, ΔH (A to B) (kcal/mol), ΔG (A to B) (kcal/mol), B at equilibrium (%)
CC(C)(Cl)C=[N+]([O-])O: CC(C)(Cl)C[N+](=O)[O-], -12.8, -12.7, >99
OC=CNC(O)=C(Br)CCc1ccccc1: O=CCNC(=O)C(Br)CCc1ccccc1, -28.1, -28.8, >99
OC=CN=C(O)C(Br)CCc1ccccc1: O=CCNC(=O)C(Br)CCc1ccccc1, -17.4, -17.8, >99
O=C(NC=CO)C(Br)CCc1ccccc1: O=CCNC(=O)C(Br)CCc1ccccc1, -3.7, -4.4, >99
O=CCNC(O)=C(Br)CCc1ccccc1: O=CCNC(=O)C(Br)CCc1ccccc1, -22.1, -22.4, >99
NC=Cc1ccc(N)cc1: N=CCc1ccc(N)cc1, 0.9, 0.6, 25
C=C(O)C1(C)c2nc3nnsc3nc2CC1NO: CC(=O)C1(C)c2nc3nnsc3nc2CC1NO, -12.9, -13.9, >99
C=C(O)c1cccc(C(O)=NCC(F)(F)F)c1: CC(=O)c1cccc(C(=O)NCC(F)(F)F)c1, -26.1, -26.9, >99
C=C(O)c1cccc(C(=O)NCC(F)(F)F)c1: CC(=O)c1cccc(C(=O)NCC(F)(F)F)c1, -12.0, -12.4, >99
CC(=O)c1cccc(C(O)=NCC(F)(F)F)c1: CC(=O)c1cccc(C(=O)NCC(F)(F)F)c1, -13.4, -13.3, >99
C=C(O)NCS(=O)(=O)NCC(C)(C)C: CC(=O)NCS(=O)(=O)NCC(C)(C)C, -25.9, -26.8, >99
CC(O)=NCS(=O)(=O)NCC(C)(C)C: CC(=O)NCS(=O)(=O)NCC(C)(C)C, -11.4, -12.7, >99
C=Cc1ccc2c(c1)NC(=C)C=C2: C=Cc1ccc2ccc(C)nc2c1, -15.5, -15.9, >99
CS(=O)(=O)C=C(O)OP(=O)(O)O: CS(=O)(=O)CC(=O)OP(=O)(O)O, -15.2, -14.6, >99
COC(O)=COCSC: COC(=O)COCSC, -25.1, -24.7, >99
CC(=S)OC=[N+]([O-])O: CC(=S)OC[N+](=O)[O-], -16.5, -16.0, >99
C=C(S)OC[N+](=O)[O-]: CC(=S)OC[N+](=O)[O-], -14.8, -14.7, >99
C=C(S)OC=[N+]([O-])O: CC(=S)OC[N+](=O)[O-], -30.6, -29.8, >99
C=CC(OC(O)=CBr)C(C)C: C=CC(OC(=O)CBr)C(C)C, -24.2, -24.6, >99